Calculated conformers of C#CCc1ccc(SC)cc1 (gas phase, atoms numbered as in the SMILES, hydrogens last, ±0.1 kcal/mol)

conformer: shape | relative energy (kcal/mol)
1: C2-C3-C4-C5 180°; C6-C7-S8-C9 176° | 0.00
2: C2-C3-C4-C5 102°; C6-C7-S8-C9 -112° | 1.40
3: C2-C3-C4-C5 89°; C6-C7-S8-C9 127° | 1.50